Calculated reaction energies (gas phase, 298.15 K, from a machine-learned potential, ±0.6 kcal/mol):

reaction,ΔH (kcal/mol),ΔG (kcal/mol),log10 K
C#CCCO[SiH3] + ClCl (chlorine) ⇌ C#CC(Cl)CO[SiH3] + Cl (hydrogen chloride),-25.8,-25.3,18.6
C#CCCO[SiH3] + C (methane) ⇌ C#CCC (ethylacetylene) + CO[SiH3],5.7,3.7,-2.7
ONc1ccco1 + O[N+](=O)[O-] (nitric acid) ⇌ O=[N+]([O-])c1ccoc1NO + O (water),-30.5,-28.8,21.1
ONc1ccco1 + ClCl (chlorine) ⇌ ONc1ccc(Cl)o1 + Cl (hydrogen chloride),-26.4,-25.9,19.0
CSc1nc(F)c[nH]1 + ClCl (chlorine) ⇌ Fc1c[nH]c(SCCl)n1 + Cl (hydrogen chloride),-26.3,-25.5,18.7
CSc1nc(F)c[nH]1 + O[N+](=O)[O-] (nitric acid) ⇌ CSc1nc(F)c([N+](=O)[O-])[nH]1 + O (water),-26.4,-24.9,18.2
O=CC1([N+](=O)[O-])CC1 + O (water) ⇌ O=[N+]([O-])C1(C(O)O)CC1,-7.0,5.0,-3.6
O=CC1([N+](=O)[O-])CC1 + [H][H] (hydrogen) ⇌ O=[N+]([O-])C1(CO)CC1,-19.9,-10.7,7.9